Reaction enthalpies from bond strengths (computed, gas phase, 298.15 K, bond dissociation enthalpies in kcal/mol, ±0.5 kcal/mol)

ONC1OCCCS1 + ClCl (chlorine) → Cl (hydrogen chloride) + ONC1OC(Cl)CCS1: ΔH -31.8 kcal/mol
  broken: H-C in ONC1OCCCS1 97.4, Cl-Cl in ClCl (chlorine) 57.8
  formed: H-Cl in Cl (hydrogen chloride) 103.0, C-Cl in ONC1OC(Cl)CCS1 84.0